## Acidities (computed, gas phase, 298.15 K, ±2 kJ/mol)

### O=CCC(O)[N+](=O)[O-]

ion formed	atom	deprotonation enthalpy (kJ/mol)
O=C[CH-]C(O)[N+](=O)[O-]	C	1400.8
O=CC[C-](O)[N+](=O)[O-]	C	1426.4

### O=CCC(O)c1ccc(C(F)(F)F)cc1

ion formed	atom	deprotonation enthalpy (kJ/mol)
O=C[CH-]C(O)c1ccc(C(F)(F)F)cc1	C	1442.0
O=CCC([O-])c1ccc(C(F)(F)F)cc1	O	1482.2